Computed reaction energies (gas phase, 298.15 K, ±3 kJ/mol):

reaction	type	ΔH (kJ/mol)	Gibbs energy of reaction (kJ/mol)	log10 K
CS(=O)(=O)c1cocc1O + chlorine, ClCl -> CS(=O)(=O)c1coc(Cl)c1O + hydrogen chloride, Cl	chlorination of the aromatic ring	-104.7	-103.1	18.1
CS(=O)(=O)c1cocc1O + chlorine, ClCl -> CS(=O)(=O)c1c(O)coc1Cl + hydrogen chloride, Cl	chlorination of the aromatic ring	-107.3	-104.6	18.3
CS(=O)(=O)c1cocc1O + chlorine, ClCl -> O=S(=O)(CCl)c1cocc1O + hydrogen chloride, Cl	chlorination of a saturated carbon	-95.2	-92.8	16.2
CS(=O)(=O)c1cocc1O + nitric acid, O[N+](=O)[O-] -> CS(=O)(=O)c1coc([N+](=O)[O-])c1O + water, O	nitration of the aromatic ring with nitric acid	-105.6	-99.7	17.5
CS(=O)(=O)c1cocc1O + nitric acid, O[N+](=O)[O-] -> CS(=O)(=O)c1c(O)coc1[N+](=O)[O-] + water, O	nitration of the aromatic ring with nitric acid	-89.4	-81.6	14.3